Distorted molecules, computed positions (Å) and forces (eV/Å, ±0.009). Atoms in the order of the SMILES, hydrogens last

**COC(=O)CC1CC1**

Energy above the relaxed shape: 1.054 eV

| atom | x (Å) | y (Å) | z (Å) | Fx (eV/Å) | Fy (eV/Å) | Fz (eV/Å) |
| --- | --- | --- | --- | --- | --- | --- |
| C1 | 1.490 | -2.260 | -1.962 | -0.586 | -2.036 | -1.512 |
| O2 | 0.941 | -1.891 | -0.758 | -1.896 | 1.746 | 2.291 |
| C3 | 0.202 | -0.747 | -0.753 | -0.162 | 2.583 | -5.154 |
| O4 | 0.056 | -0.078 | -1.838 | 0.508 | -2.387 | 3.762 |
| C5 | -0.407 | -0.309 | 0.533 | 0.183 | -4.181 | 2.082 |
| C6 | -1.079 | 0.994 | 0.641 | -1.906 | -1.724 | -3.016 |
| C7 | -0.268 | 2.137 | 0.862 | 3.179 | -0.239 | 1.900 |
| C8 | -1.257 | 1.679 | 1.918 | 2.981 | -1.238 | 0.184 |
| H9 | 2.161 | -1.546 | -2.340 | 1.035 | 0.913 | -0.333 |
| H10 | 0.755 | -2.465 | -2.770 | 0.120 | 0.312 | 0.708 |
| H11 | 1.956 | -3.209 | -1.714 | 0.413 | 0.086 | -0.331 |
| H12 | 0.442 | -0.397 | 1.261 | -0.728 | 0.135 | -0.225 |
| H13 | -1.105 | -1.247 | 0.823 | 1.270 | 2.072 | -0.426 |
| H14 | -1.862 | 1.093 | -0.125 | 0.218 | 0.104 | 0.528 |
| H15 | 0.815 | 1.936 | 1.075 | -1.156 | 0.211 | -0.118 |
| H16 | -0.391 | 3.017 | 0.358 | -0.638 | 2.016 | -1.181 |
| H17 | -0.780 | 1.209 | 2.765 | -0.383 | 0.140 | 0.216 |
| H18 | -2.060 | 2.278 | 2.039 | -2.454 | 1.485 | 0.622 |

Bond to hydrogen, length, relaxed length, force on H away from its neighbour:
C1–H9 1.050 1.087 1.402
C1–H10 1.111 1.087 -0.652
C1–H11 1.086 1.083 0.026
C5–H12 1.122 1.091 -0.708
C5–H13 1.205 1.093 -2.452
C6–H14 1.100 1.080 -0.514
C7–H15 1.122 1.081 -1.176
C7–H16 1.022 1.078 2.396
C8–H17 1.080 1.081 -0.061
C8–H18 1.009 1.078 2.909

**N[C@H](CF)C(=O)NCC1CCC1**

Energy above the relaxed shape: 1.948 eV

| atom | x (Å) | y (Å) | z (Å) | Fx (eV/Å) | Fy (eV/Å) | Fz (eV/Å) |
| --- | --- | --- | --- | --- | --- | --- |
| N1 | -2.534 | -0.519 | -0.914 | 8.304 | 1.917 | 3.933 |
| C2 | -2.174 | -0.913 | 0.529 | -3.209 | 1.859 | -0.014 |
| C3 | -3.382 | -0.330 | 1.428 | 1.513 | -4.269 | -0.475 |
| F4 | -4.585 | -0.925 | 1.027 | 0.638 | 0.480 | 0.209 |
| C5 | -0.939 | -0.290 | 1.068 | 0.856 | -0.337 | -0.032 |
| O6 | -0.480 | -0.689 | 2.154 | -0.392 | 1.091 | -1.577 |
| N7 | -0.392 | 0.613 | 0.202 | 2.127 | 0.154 | 3.661 |
| C8 | 0.768 | 1.400 | 0.701 | 0.732 | -0.259 | -1.549 |
| C9 | 2.069 | 0.901 | 0.062 | -0.263 | -0.573 | -3.246 |
| C10 | 2.402 | -0.627 | 0.024 | -0.811 | 0.950 | -1.385 |
| C11 | 2.944 | -0.511 | -1.513 | 0.070 | 4.799 | 5.474 |
| C12 | 2.099 | 0.812 | -1.569 | -0.659 | 0.214 | -0.402 |
| H13 | -3.383 | -0.732 | -1.031 | -8.427 | -1.888 | -1.081 |
| H14 | -2.017 | -1.156 | -1.442 | 0.972 | -0.892 | -1.415 |
| H15 | -2.080 | -1.955 | 0.722 | -0.170 | -1.000 | -0.155 |
| H16 | -3.202 | -0.505 | 2.482 | -0.079 | -0.463 | 0.058 |
| H17 | -3.391 | 0.662 | 1.284 | -0.570 | 3.612 | -0.845 |
| H18 | -0.920 | 0.929 | -0.554 | -0.995 | 0.333 | -1.136 |
| H19 | 0.667 | 2.461 | 0.424 | -0.282 | -0.353 | 0.176 |
| H20 | 0.919 | 1.312 | 1.765 | -0.708 | -0.134 | 0.388 |
| H21 | 2.895 | 1.543 | 0.303 | 0.475 | 0.071 | 0.670 |
| H22 | 1.411 | -1.148 | 0.018 | 1.115 | 0.034 | 0.291 |
| H23 | 3.085 | -0.899 | 0.801 | 0.205 | -0.839 | 0.344 |
| H24 | 2.793 | -1.293 | -2.098 | -0.667 | -3.125 | -2.781 |
| H25 | 3.972 | -0.161 | -1.433 | 0.222 | -0.581 | -0.305 |
| H26 | 1.065 | 0.549 | -1.903 | 0.729 | 0.436 | 0.060 |
| H27 | 2.519 | 1.674 | -2.211 | -0.728 | -1.234 | 1.133 |

Bond to hydrogen, length, relaxed length, force on H away from its neighbour:
N1–H13 0.883 1.013 8.700
N1–H14 0.976 1.010 1.863
C2–H15 1.064 1.093 0.936
C3–H16 1.083 1.087 0.118
C3–H17 1.002 1.090 3.701
N7–H18 0.975 1.007 1.528
C8–H19 1.101 1.092 -0.359
C8–H20 1.078 1.088 0.295
C9–H21 1.074 1.092 0.558
C10–H22 1.120 1.088 -1.004
C10–H23 1.070 1.087 0.594
C11–H24 0.988 1.087 4.221
C11–H25 1.089 1.090 0.000
C12–H26 1.118 1.091 -0.795
C12–H27 1.154 1.089 -1.817

**C=CCC(=O)C[C@H](O)C=C**

Energy above the relaxed shape: 8.213 eV

| atom | x (Å) | y (Å) | z (Å) | Fx (eV/Å) | Fy (eV/Å) | Fz (eV/Å) |
| --- | --- | --- | --- | --- | --- | --- |
| C1 | -2.291 | 2.089 | 1.288 | 10.277 | 4.978 | -0.632 |
| C2 | -1.193 | 2.506 | 0.489 | -1.975 | 2.938 | 8.120 |
| C3 | -0.966 | 2.191 | -0.798 | -2.425 | -13.674 | 1.689 |
| C4 | 0.259 | 1.130 | -0.660 | 1.939 | 3.983 | -4.414 |
| O5 | 1.274 | 1.768 | -0.930 | 0.844 | -1.429 | 0.953 |
| C6 | 0.124 | -0.352 | -0.556 | -2.535 | 1.127 | -0.925 |
| C7 | 1.216 | -1.239 | -0.362 | 3.723 | 5.978 | 8.355 |
| O8 | 1.986 | -1.080 | -1.353 | 7.291 | 1.785 | -11.175 |
| C9 | 1.193 | -2.589 | 0.058 | -2.262 | 1.044 | -4.367 |
| C10 | 1.018 | -3.182 | 1.139 | 2.283 | 3.496 | 8.080 |
| H11 | -2.959 | 1.681 | 0.821 | -7.257 | -4.831 | -4.831 |
| H12 | -2.455 | 2.413 | 2.220 | -0.168 | 0.984 | 3.305 |
| H13 | -0.323 | 3.217 | 0.853 | -1.954 | -1.441 | 0.113 |
| H14 | -0.981 | 2.824 | -1.456 | 1.631 | 7.015 | -6.930 |
| H15 | -1.826 | 1.461 | -1.214 | 1.114 | 1.302 | 1.006 |
| H16 | -0.371 | -0.757 | -1.415 | -0.939 | 0.389 | -0.794 |
| H17 | -0.543 | -0.235 | 0.185 | -3.067 | -1.330 | 3.199 |
| H18 | 1.934 | -0.725 | 0.383 | -1.618 | -0.260 | 1.261 |
| H19 | 2.434 | -0.113 | -1.758 | -2.795 | -3.881 | 2.920 |
| H20 | 0.788 | -3.004 | -0.765 | -0.426 | -3.027 | -3.197 |
| H21 | 1.055 | -4.131 | 1.429 | -0.720 | -4.060 | 0.101 |
| H22 | 1.341 | -2.546 | 2.105 | -0.960 | -1.088 | -1.835 |

Bond to hydrogen, length, relaxed length, force on H away from its neighbour:
C1–H11 0.911 1.082 9.956
C1–H12 1.000 1.080 3.426
C2–H13 1.181 1.084 -2.272
C3–H14 0.913 1.089 9.829
C3–H15 1.202 1.091 -1.935
C6–H16 1.071 1.095 0.924
C6–H17 1.004 1.091 4.244
C7–H18 1.155 1.096 -0.308
O8–H19 1.140 0.963 -5.427
C9–H20 1.007 1.083 4.033
C10–H21 0.993 1.080 3.883
C10–H22 1.201 1.083 -2.311

**CC(=O)O[C@H](CCl)Cc1ccccc1**

Energy above the relaxed shape: 2.328 eV

| atom | x (Å) | y (Å) | z (Å) | Fx (eV/Å) | Fy (eV/Å) | Fz (eV/Å) |
| --- | --- | --- | --- | --- | --- | --- |
| C1 | 3.710 | 2.599 | -0.257 | -3.859 | -1.352 | 8.085 |
| C2 | 2.567 | 1.509 | 0.275 | 4.797 | 3.840 | 1.479 |
| O3 | 2.431 | 1.243 | 1.436 | -0.581 | -0.420 | 0.480 |
| O4 | 1.972 | 1.025 | -0.721 | -0.853 | -0.354 | -3.218 |
| C5 | 0.990 | 0.087 | -0.448 | -1.141 | -1.852 | -1.654 |
| C6 | 0.880 | -0.849 | -1.725 | 0.943 | -0.450 | 2.752 |
| Cl7 | 0.287 | 0.016 | -3.125 | 0.324 | -0.054 | -0.324 |
| C8 | -0.309 | 0.794 | -0.161 | 1.440 | -0.039 | 2.529 |
| C9 | -1.326 | -0.138 | 0.281 | -3.538 | -2.967 | 0.620 |
| C10 | -2.384 | -0.571 | -0.600 | 1.408 | -0.901 | 3.918 |
| C11 | -3.334 | -1.538 | -0.208 | 1.077 | 1.574 | 0.384 |
| C12 | -3.335 | -2.063 | 1.045 | 3.315 | 1.269 | 1.019 |
| C13 | -2.271 | -1.710 | 1.930 | -1.367 | -1.253 | 2.118 |
| C14 | -1.351 | -0.751 | 1.594 | 1.838 | 1.048 | -1.133 |
| H15 | 3.186 | 3.336 | -0.645 | -1.904 | 3.212 | -2.890 |
| H16 | 4.396 | 2.086 | -0.686 | 4.249 | -2.797 | -3.643 |
| H17 | 4.125 | 3.021 | 0.696 | -0.230 | -0.506 | -0.769 |
| H18 | 1.373 | -0.478 | 0.402 | -0.586 | -0.376 | -0.021 |
| H19 | 1.914 | -1.291 | -1.770 | -1.067 | 0.449 | -0.949 |
| H20 | 0.164 | -1.654 | -1.474 | 0.396 | 0.446 | -0.285 |
| H21 | -0.645 | 1.350 | -0.971 | -0.334 | 1.087 | -1.524 |
| H22 | -0.047 | 1.441 | 0.686 | -0.310 | 0.280 | -0.266 |
| H23 | -2.452 | -0.148 | -1.513 | -0.181 | 1.258 | -2.919 |
| H24 | -4.151 | -1.721 | -0.814 | -1.298 | -0.506 | -1.452 |
| H25 | -3.997 | -2.759 | 1.388 | -1.884 | -1.621 | 0.540 |
| H26 | -2.276 | -2.193 | 3.018 | 0.168 | 1.157 | -2.549 |
| H27 | -0.509 | -0.492 | 2.272 | -0.824 | -0.172 | -0.326 |

Bond to hydrogen, length, relaxed length, force on H away from its neighbour:
C1–H15 0.984 1.088 4.559
C1–H16 0.958 1.088 6.172
C1–H17 1.122 1.083 -0.929
C5–H18 1.090 1.093 -0.027
C6–H19 1.125 1.085 -1.119
C6–H20 1.106 1.086 -0.646
C8–H21 1.038 1.089 1.879
C8–H22 1.098 1.089 -0.114
C10–H23 1.009 1.083 3.182
C11–H24 1.034 1.082 1.967
C12–H25 1.020 1.080 2.511
C13–H26 1.190 1.081 -2.800
C14–H27 1.112 1.084 -0.863

**C=C[C@H]1CN1c1ccc(C)cc1**

Energy above the relaxed shape: 8.165 eV

| atom | x (Å) | y (Å) | z (Å) | Fx (eV/Å) | Fy (eV/Å) | Fz (eV/Å) |
| --- | --- | --- | --- | --- | --- | --- |
| C1 | -1.792 | -0.257 | 4.078 | 0.639 | 13.959 | 3.621 |
| C2 | -1.403 | 0.702 | 3.230 | -3.487 | -5.860 | -4.484 |
| C3 | -1.683 | 0.344 | 1.749 | 3.158 | -3.799 | 2.812 |
| C4 | -2.178 | 0.988 | 0.486 | -6.447 | -0.066 | 2.367 |
| N5 | -0.916 | 1.139 | 0.884 | 2.756 | 1.390 | -0.572 |
| C6 | -0.069 | 0.753 | -0.049 | 3.658 | -4.760 | -7.523 |
| C7 | -0.424 | 0.632 | -1.493 | 3.470 | 0.609 | 2.848 |
| C8 | 0.647 | 0.133 | -2.307 | -4.497 | 2.622 | -6.436 |
| C9 | 1.685 | -0.631 | -2.119 | -1.006 | 0.040 | 8.006 |
| C10 | 2.679 | -1.026 | -2.941 | 4.231 | 0.784 | -8.084 |
| C11 | 1.819 | -0.895 | -0.689 | 3.573 | 1.328 | -1.256 |
| C12 | 1.150 | -0.088 | 0.171 | -3.666 | 1.807 | -2.697 |
| H13 | -1.670 | -1.138 | 4.113 | 0.950 | -11.976 | -0.434 |
| H14 | -1.758 | 0.286 | 5.088 | -0.456 | -1.585 | -0.772 |
| H15 | -1.591 | 1.630 | 3.444 | -0.186 | 5.283 | 1.459 |
| H16 | -1.602 | -0.824 | 1.642 | 0.063 | 2.123 | -0.132 |
| H17 | -2.823 | 1.708 | 0.856 | -1.383 | 2.149 | -0.429 |
| H18 | -2.759 | 0.217 | -0.031 | 1.386 | 0.126 | -1.075 |
| H19 | -1.183 | 1.186 | -1.977 | -0.882 | 0.295 | -0.231 |
| H20 | 0.545 | 0.325 | -3.526 | -0.326 | -0.082 | 2.926 |
| H21 | 3.019 | -2.000 | -2.794 | 0.977 | -1.449 | 0.778 |
| H22 | 2.216 | -1.134 | -3.997 | 0.724 | 0.279 | 1.145 |
| H23 | 3.673 | -0.293 | -3.250 | -2.719 | -1.743 | 1.517 |
| H24 | 2.904 | -1.205 | -0.446 | -2.109 | -0.405 | 0.338 |
| H25 | 1.099 | -0.146 | 1.130 | 1.580 | -1.065 | 6.306 |

Bond to hydrogen, length, relaxed length, force on H away from its neighbour:
C1–H13 0.890 1.082 11.967
C1–H14 1.147 1.080 -1.443
C2–H15 0.971 1.084 5.408
C3–H16 1.176 1.086 -2.093
C4–H17 1.035 1.081 2.203
C4–H18 1.095 1.084 -0.317
C7–H19 1.057 1.082 0.894
C8–H20 1.238 1.083 -2.866
C10–H21 1.042 1.089 1.783
C10–H22 1.158 1.088 -1.360
C10–H23 1.273 1.090 -3.495
C11–H24 1.154 1.083 -1.802
C12–H25 0.962 1.082 6.266

**O=C1NC(=O)[C@H](c2ccncc2)[C@@H]1[C@@H]1CO1**

Energy above the relaxed shape: 1.850 eV

| atom | x (Å) | y (Å) | z (Å) | Fx (eV/Å) | Fy (eV/Å) | Fz (eV/Å) |
| --- | --- | --- | --- | --- | --- | --- |
| O1 | -0.632 | 0.973 | -3.157 | -0.614 | -0.335 | 1.274 |
| C2 | -1.047 | 0.696 | -2.036 | 3.301 | -2.468 | -2.689 |
| N3 | -1.844 | 1.400 | -1.306 | -4.990 | 5.883 | 0.349 |
| C4 | -2.176 | 0.983 | -0.076 | -2.231 | 0.590 | 4.716 |
| O5 | -2.949 | 1.496 | 0.788 | 2.031 | -0.984 | -3.430 |
| C6 | -1.321 | -0.169 | 0.204 | 3.466 | -1.669 | 0.776 |
| C7 | -0.145 | 0.168 | 1.199 | -0.705 | 0.460 | -0.382 |
| C8 | 0.256 | 1.487 | 1.409 | -1.901 | -0.477 | -0.894 |
| C9 | 1.255 | 1.668 | 2.303 | 2.591 | 5.088 | 1.363 |
| N10 | 1.962 | 0.752 | 2.949 | 0.616 | 1.314 | 0.169 |
| C11 | 1.642 | -0.485 | 2.702 | -1.701 | 0.853 | -0.914 |
| C12 | 0.581 | -0.795 | 1.891 | -1.593 | -2.276 | -1.480 |
| C13 | -0.730 | -0.553 | -1.176 | 2.213 | 1.673 | -0.578 |
| C14 | 0.796 | -0.859 | -1.331 | -2.701 | -3.630 | -0.348 |
| C15 | 1.138 | -1.904 | -2.353 | 1.322 | 1.116 | 0.613 |
| O16 | 1.047 | -2.352 | -1.013 | -0.273 | 1.658 | -0.044 |
| H17 | -2.390 | 2.234 | -1.649 | 1.189 | -1.160 | 0.169 |
| H18 | -1.773 | -1.046 | 0.607 | -0.935 | -0.263 | 0.403 |
| H19 | -0.346 | 2.291 | 0.961 | 0.778 | -0.146 | 0.360 |
| H20 | 1.640 | 2.834 | 2.521 | -1.206 | -3.199 | -0.535 |
| H21 | 2.162 | -1.209 | 3.190 | 1.420 | -2.031 | 1.241 |
| H22 | 0.291 | -1.857 | 1.730 | 0.399 | 0.799 | 0.221 |
| H23 | -1.327 | -1.296 | -1.638 | -0.236 | -1.209 | -0.319 |
| H24 | 1.527 | -0.222 | -0.897 | 0.400 | 0.451 | 0.066 |
| H25 | 0.403 | -2.320 | -3.052 | 0.326 | 0.418 | 0.221 |
| H26 | 2.200 | -1.799 | -2.665 | -0.964 | -0.456 | -0.328 |

Bond to hydrogen, length, relaxed length, force on H away from its neighbour:
N3–H17 1.054 1.008 -1.589
C6–H18 1.066 1.089 0.765
C8–H19 1.100 1.081 -0.679
C9–H20 1.247 1.082 -3.457
C11–H21 1.016 1.083 2.770
C12–H22 1.113 1.082 -0.899
C13–H23 1.059 1.093 1.120
C14–H24 1.062 1.084 0.573
C15–H25 1.096 1.082 -0.518
C15–H26 1.112 1.082 -0.872